Vibrations (calculated, gas phase, harmonic):

C=C[C@H]1CCCC[C@H]1CCc1nncc2c1CCCC2, C18H26N2:

Vibrational wavenumbers, cm⁻¹: 26, 34, 40, 68, 87, 101, 108, 133, 161, 205, 238, 273, 284, 300, 305, 318, 347, 353, 394, 413, 430, 439, 447, 467, 511, 520, 552, 599, 613, 630, 667, 706, 760, 784, 817, 836, 839, 850, 866, 882, 889, 908, 912, 920, 938, 948, 961, 966, 984, 1000, 1019, 1024, 1046, 1049, 1062, 1088, 1093, 1102, 1108, 1110, 1129, 1137, 1158, 1165, 1182, 1206, 1219, 1235, 1241, 1261, 1264, 1276, 1281, 1292, 1307, 1318, 1326, 1331, 1334, 1348, 1353, 1369, 1373, 1376, 1381, 1387, 1389, 1392, 1398, 1403, 1410, 1464, 1469, 1475, 1482, 1486, 1489, 1494, 1495, 1498, 1500, 1506, 1511, 1601, 1613, 1687, 2980, 3004, 3014, 3023, 3023, 3026, 3028, 3031, 3031, 3034, 3035, 3063, 3068, 3070, 3074, 3078, 3080, 3081, 3083, 3090, 3092, 3117, 3137, 3150, 3167, 3231
Zero-point energy: 1078.7 kJ/mol
Entropy at 298.15 K (vibrations below 60 cm^-1 counted as 60): 572.8 J/(mol K)
Rotational constants (GHz): 0.521, 0.227, 0.188

C=C[C@H]1CCCC[C@H]2C[C@@H](OC)NC[C@H]21, C13H23NO:

Vibrational wavenumbers, cm⁻¹: 58, 85, 93, 100, 143, 160, 172, 202, 248, 257, 291, 299, 312, 337, 366, 400, 420, 442, 469, 509, 541, 572, 605, 665, 718, 784, 802, 828, 854, 881, 888, 918, 936, 954, 970, 983, 985, 1016, 1019, 1033, 1048, 1070, 1099, 1107, 1120, 1139, 1143, 1151, 1170, 1186, 1194, 1220, 1228, 1235, 1244, 1269, 1282, 1292, 1303, 1309, 1320, 1339, 1346, 1356, 1372, 1379, 1388, 1393, 1397, 1399, 1405, 1411, 1417, 1469, 1472, 1483, 1487, 1490, 1493, 1495, 1499, 1502, 1508, 1524, 1682, 2949, 2980, 2999, 3004, 3009, 3017, 3018, 3020, 3022, 3024, 3039, 3059, 3062, 3068, 3071, 3075, 3089, 3092, 3136, 3146, 3162, 3230, 3485
Zero-point energy: 914.6 kJ/mol
Entropy at 298.15 K (vibrations below 60 cm^-1 counted as 60): 496.3 J/(mol K)
Rotational constants (GHz): 1.038, 0.406, 0.356

C=C[C@H]1CCCC[C@H]2C[C@@H](OC)NC[C@@H]21, C13H23NO:

Vibrational wavenumbers, cm⁻¹: 52, 64, 76, 96, 126, 151, 173, 200, 235, 241, 250, 295, 299, 332, 344, 368, 412, 460, 483, 488, 520, 536, 590, 619, 679, 760, 794, 839, 842, 897, 915, 932, 934, 952, 975, 986, 1009, 1022, 1024, 1049, 1076, 1085, 1096, 1108, 1127, 1137, 1145, 1150, 1170, 1180, 1188, 1198, 1223, 1231, 1242, 1248, 1275, 1290, 1301, 1317, 1321, 1327, 1332, 1352, 1366, 1370, 1371, 1390, 1391, 1396, 1402, 1410, 1411, 1460, 1469, 1478, 1488, 1491, 1492, 1495, 1499, 1507, 1512, 1524, 1689, 2952, 2966, 2987, 2996, 3010, 3014, 3017, 3020, 3023, 3028, 3032, 3055, 3065, 3073, 3078, 3081, 3092, 3107, 3123, 3141, 3145, 3232, 3481
Zero-point energy: 912.0 kJ/mol
Entropy at 298.15 K (vibrations below 60 cm^-1 counted as 60): 508.2 J/(mol K)
Rotational constants (GHz): 0.886, 0.391, 0.287

C=C[C@H]1CCCC[C@H]2CCC[C@]21OC, C13H22O:

Vibrational wavenumbers, cm⁻¹: 40, 74, 121, 137, 160, 181, 212, 252, 261, 273, 294, 326, 338, 374, 388, 411, 449, 463, 499, 542, 594, 671, 686, 706, 819, 834, 852, 868, 888, 902, 926, 932, 935, 958, 980, 995, 1025, 1028, 1040, 1067, 1074, 1107, 1113, 1124, 1150, 1161, 1177, 1184, 1203, 1221, 1230, 1236, 1246, 1274, 1279, 1300, 1315, 1327, 1328, 1339, 1346, 1351, 1358, 1380, 1391, 1393, 1404, 1408, 1464, 1474, 1487, 1490, 1492, 1493, 1497, 1504, 1506, 1512, 1522, 1685, 3006, 3014, 3020, 3024, 3027, 3028, 3037, 3048, 3049, 3056, 3060, 3064, 3065, 3069, 3077, 3097, 3102, 3111, 3126, 3136, 3167, 3230
Zero-point energy: 865.2 kJ/mol
Entropy at 298.15 K (vibrations below 60 cm^-1 counted as 60): 475.4 J/(mol K)
Rotational constants (GHz): 0.826, 0.658, 0.541

C=C[C@H]1CCCC[C@H]2CCC[C@@]21OC, C13H22O:

Vibrational wavenumbers, cm⁻¹: 63, 72, 94, 108, 139, 158, 179, 199, 238, 262, 287, 311, 345, 347, 374, 412, 449, 463, 513, 561, 630, 643, 677, 716, 801, 807, 838, 853, 898, 907, 931, 932, 960, 976, 1008, 1016, 1025, 1032, 1049, 1063, 1090, 1111, 1119, 1126, 1135, 1153, 1179, 1186, 1203, 1229, 1237, 1245, 1262, 1266, 1272, 1295, 1308, 1326, 1328, 1337, 1338, 1350, 1373, 1381, 1386, 1388, 1401, 1410, 1461, 1473, 1482, 1488, 1490, 1495, 1497, 1505, 1509, 1518, 1520, 1684, 3008, 3013, 3016, 3023, 3024, 3026, 3039, 3053, 3054, 3061, 3064, 3065, 3072, 3078, 3091, 3092, 3107, 3116, 3125, 3136, 3148, 3230
Zero-point energy: 864.5 kJ/mol
Entropy at 298.15 K (vibrations below 60 cm^-1 counted as 60): 485.8 J/(mol K)
Rotational constants (GHz): 0.781, 0.733, 0.535

C=C[C@H]1CCCCC[C@H]1CCO, C11H20O:

Vibrational wavenumbers, cm⁻¹: 67, 82, 103, 108, 143, 160, 202, 245, 267, 276, 293, 308, 361, 391, 435, 462, 507, 564, 628, 671, 747, 766, 798, 845, 859, 909, 935, 944, 956, 998, 1012, 1024, 1035, 1046, 1060, 1084, 1096, 1101, 1112, 1154, 1170, 1195, 1212, 1226, 1264, 1279, 1287, 1306, 1323, 1324, 1331, 1349, 1366, 1373, 1382, 1391, 1398, 1403, 1412, 1426, 1433, 1457, 1489, 1492, 1493, 1504, 1508, 1517, 1525, 1689, 2978, 2988, 3002, 3019, 3021, 3026, 3027, 3028, 3037, 3055, 3064, 3066, 3070, 3081, 3090, 3106, 3125, 3154, 3240, 3842
Zero-point energy: 773.4 kJ/mol
Entropy at 298.15 K (vibrations below 60 cm^-1 counted as 60): 464.3 J/(mol K)
Rotational constants (GHz): 0.951, 0.778, 0.519